Calculated reaction thermochemistry (isolated molecules, 298.15 K, ±0.03 eV)

reaction: type, heat of reaction (eV), ΔG (eV)
- CC(=O)N1CCOC(C=O)C1 + CN ⇌ CN=CC1CN(C(C)=O)CCO1 + O: imine formation with methylamine, -0.286, -0.220
- CC(=O)N1CCOC(C=O)C1 + ClCl ⇌ CC(=O)N1CCOC(C=O)C1Cl + Cl: chlorination of a saturated carbon, -1.356, -1.309
- CC(=O)N1CCOC(C=O)C1 + [H][H] ⇌ CC(=O)N1CCOC(CO)C1: hydrogenation of the C=O bond, -0.888, -0.487
- CC(=O)N1CCOC(C=O)C1 + C ⇌ CC + O=CC1CN(C=O)CCO1: exchange of groups with methane, 0.306, 0.272
- O=C(O)c1cccc(O)n1 + ClCl ⇌ O=C(O)c1nc(O)ccc1Cl + Cl: chlorination of the aromatic ring, -0.971, -0.953
- O=C(O)c1cccc(O)n1 + CN ⇌ CNC(=O)c1cccc(O)n1 + O: condensation of the acid with methylamine, -0.424, -0.413
- O=C(O)c1cccc(O)n1 + O[N+](=O)[O-] ⇌ O=C(O)c1ccc([N+](=O)[O-])c(O)n1 + O: nitration of the aromatic ring with nitric acid, -1.145, -1.069
- O=C(O)c1cccc(O)n1 + O[N+](=O)[O-] ⇌ O=C(O)c1cc([N+](=O)[O-])cc(O)n1 + O: nitration of the aromatic ring with nitric acid, -1.094, -1.037
- CCC1CCCC(C(=O)OC)O1 + O ⇌ CCC1CCCC(C(=O)O)O1 + CO: hydrolysis of the C(=O)-O bond, 0.119, 0.073
- CCC1CCCC(C(=O)OC)O1 + C ⇌ CC + COC(=O)C1CCCC(C)O1: exchange of groups with methane, 0.118, 0.083
- CCC1CCCC(C(=O)OC)O1 + ClCl ⇌ COC(=O)C1CCCC(C(C)Cl)O1 + Cl: chlorination of a saturated carbon, -1.318, -1.277
- CCC1CCCC(C(=O)OC)O1 + ClCl ⇌ CCC1CCCC(C(=O)OCCl)O1 + Cl: chlorination of a saturated carbon, -1.246, -1.208
- NC1CCOCC1 + ClCl ⇌ NC1(Cl)CCOCC1 + Cl: chlorination of a saturated carbon, -1.624, -1.580
- NC1CCOCC1 + ClCl ⇌ NC1CCOCC1Cl + Cl: chlorination of a saturated carbon, -1.399, -1.374
- NC(S)C(=O)OCCc1ccccc1 + O ⇌ NC(S)C(=O)O + OCCc1ccccc1: hydrolysis of the C(=O)-O bond, 0.195, 0.090
- NC(S)C(=O)OCCc1ccccc1 + O[N+](=O)[O-] ⇌ NC(S)C(=O)OCCc1ccccc1[N+](=O)[O-] + O: nitration of the aromatic ring with nitric acid, -1.224, -1.139
- NC(S)C(=O)OCCc1ccccc1 + ClCl ⇌ NC(S)C(=O)OCC(Cl)c1ccccc1 + Cl: chlorination of a saturated carbon, -1.247, -1.220
- NC(S)C(=O)OCCc1ccccc1 + ClCl ⇌ NC(S)C(=O)OCCc1ccc(Cl)cc1 + Cl: chlorination of the aromatic ring, -1.252, -1.246
- CN(C)N1CCCC1 + ClCl ⇌ CN(C)N1CCC(Cl)C1 + Cl: chlorination of a saturated carbon, -1.332, -1.308
- CN(C)N1CCCC1 + ClCl ⇌ CN(CCl)N1CCCC1 + Cl: chlorination of a saturated carbon, -1.503, -1.483
- C#CCNC(=O)CC(=O)OO + [H][H] ⇌ C#CCNC(=O)CC(=O)O + O: reduction of the hydroperoxide with hydrogen, -3.428, -3.544
- C#CCNC(=O)CC(=O)OO + ClCl ⇌ C#CCNC(=O)C(Cl)C(=O)OO + Cl: chlorination of a saturated carbon, -0.913, -0.879
- C#CCNC(=O)CC(=O)OO + C ⇌ C#CCNC(C)=O + CC(=O)OO: exchange of groups with methane, 0.028, -0.137
- C#CCNC(=O)CC(=O)OO + O ⇌ C#CCN + O=C(O)CC(=O)OO: hydrolysis of the C(=O)-N bond, 0.335, 0.268